# Reaction thermochemistry, calculated (gas phase, 298.15 K, ±0.6 to 1.2 kcal/mol)

reaction,type,heat of reaction (kcal/mol),Gibbs energy of reaction (kcal/mol)
CSCC=NCc1ccccc1 + O[N+](=O)[O-] → CSCC=NCc1ccc([N+](=O)[O-])cc1 + O,nitration of the aromatic ring with nitric acid,-30.8,-29.2
CS(=O)(=O)C1CC(CO)C(=O)O1 + C → CC1CC(S(C)(=O)=O)OC1=O + CO,exchange of groups with methane,6.9,4.6
C=Cc1cccc(S(=O)(=O)NCC(=O)OC)c1 + O → COC(=O)CNS(=O)(=O)c1cccc(C(C)O)c1,addition of water to the C=C bond,-9.4,2.1
CN=C(CS(C)(=O)=O)OC + ClCl → COC(CS(C)(=O)=O)=NCCl + Cl,chlorination of a saturated carbon,-29.7,-28.5
CN(C)N=CC=Cc1ccc(C#N)cc1 + ClCl → CN(C)N=CC=Cc1ccc(C#N)cc1Cl + Cl,chlorination of the aromatic ring,-27.8,-27.1
C=Cc1cc(COC2CC3NCCCC32C)ccc1C + O[N+](=O)[O-] → C=Cc1cc(COC2CC3NCCCC32C)c([N+](=O)[O-])cc1C + O,nitration of the aromatic ring with nitric acid,-28.6,-27.0
CC(C)(C)C(O)C=CC(=O)[Si](C)(C)C + O → CC(C)(C)C(O)C=CC(O)(O)[Si](C)(C)C,hydration of the carbonyl group,-5.2,6.9
FC1CCC(Cl)C1 + ClCl → FC1CC(Cl)CC1Cl + Cl,chlorination of a saturated carbon,-28.0,-27.3
Nc1cccc(C=CC[N+](=O)[O-])c1 + O → Nc1cccc(CC(O)C[N+](=O)[O-])c1,addition of water to the C=C bond,-10.8,1.2
C#Cc1ncc(NC(=O)C2CC(CCO)SC2C(F)(F)F)nn1 → C#Cc1ncc(NC(=O)C2CC(C=C)SC2C(F)(F)F)nn1 + O,loss of water,9.5,-1.7
CSCOC(=O)c1cccc(F)c1 + ClCl → CSCOC(=O)c1cc(F)ccc1Cl + Cl,chlorination of the aromatic ring,-23.3,-22.6
CC(=O)CNCC1CC1 + NO → CC(CNCC1CC1)=NO + O,oxime formation,-10.2,-8.7